Computed conformers of CP(C)(=O)[C@@H]1CCC[C@H](C(N)=O)C1 (isolated molecules, atoms numbered as in the SMILES, hydrogens last, ±0.1 kcal/mol)

conformer,shape,ΔE (kcal/mol)
1,C1-P2-C5-C6 73°; C8-C9-C10-N11 103°; C9-C10-N11-H28 -3°; P2 on C5 equatorial; C10 on C9 equatorial,0.00
2,C1-P2-C5-C6 -58°; C8-C9-C10-N11 139°; C9-C10-N11-H28 170°; P2 on C5 equatorial; C10 on C9 equatorial,0.04
3,C1-P2-C5-C6 -64°; C8-C9-C10-N11 -130°; C9-C10-N11-H28 -10°; P2 on C5 equatorial; C10 on C9 equatorial,0.74
4,C1-P2-C5-C6 179°; C8-C9-C10-N11 110°; C9-C10-N11-H28 -4°; P2 on C5 equatorial; C10 on C9 equatorial,0.87